Enthalpies of isomers, calculated (isolated molecules, 298.15 K, from a machine-learned potential, ±0.9 kJ/mol)

C9H15N7O2:

isomer: ΔH relative to the lowest isomer listed (kJ/mol)
- CN(c1ncn[nH]1)[C@@]1(/C=N\O)CCN[C@@H]1/C=N\O: 20.7
- CN(c1ncn[nH]1)[C@@]1(/C=N/O)CCN[C@H]1/C=N\O: 6.5
- CN(c1ncn[nH]1)[C@@]1(/C=N/O)CCN[C@@H]1/C=N/O: 3.7
- CN(c1ncn[nH]1)[C@@]1(/C=N/O)CCN[C@H]1/C=N/O: 0.0

C8H15NO2:

- CC[C@@H]1CCCC[C@@H]1[N+](=O)[O-]: 7.5
- CC[C@@H]1CCCC[C@H]1[N+](=O)[O-]: 0.0

C7H12O2Si:

- O=C(/C=C/[SiH3])OCC1CC1: 3.0
- O=C(/C=C\[SiH3])OCC1CC1: 0.0